# Reaction thermochemistry (computed, gas phase, 298.15 K, ±0.6 kcal/mol)

reaction: type, heat of reaction (kcal/mol), ΔG (kcal/mol)
O=C(F)CB(O)O + C -> CB(O)O + CC(=O)F: exchange of groups with methane, 4.7, 1.7
O=C(F)CB(O)O + ClCl -> O=C(F)C(Cl)B(O)O + Cl: chlorination of a saturated carbon, -20.2, -19.7
C=CC(=C)CN + [H][H] -> C=C(CC)CN: hydrogenation of the C=C bond, -26.9, -18.8
C=CC(=C)CN + O -> C=CC(C)(O)CN: addition of water to the C=C bond, -11.8, -0.3
CC(C[N+](=O)[O-])[N+](=O)[O-] + 3 [H][H] -> CC(CN)[N+](=O)[O-] + 2 O: reduction of the nitro group with hydrogen, -107.9, -104.2
CC(C[N+](=O)[O-])[N+](=O)[O-] + C -> CC + O=[N+]([O-])CC[N+](=O)[O-]: exchange of groups with methane, 5.2, 4.8
CSC1CCSCS1 + OO -> CSC1CCSCS1=O + O: oxidation of the sulfur atom with hydrogen peroxide, -53.0, -51.5
CSC1CCSCS1 + ClCl -> CSC1(Cl)CCSCS1 + Cl: chlorination of a saturated carbon, -29.7, -28.6